Electron affinities of radicals (computed, isolated molecules, 298.15 K, ±2 kJ/mol)

radical: anion; electron affinity (kJ/mol)
CS[CH]C(=O)N(C)Cc1ccccc1: CS[CH-]C(=O)N(C)Cc1ccccc1; 172.9